Heats of reaction (calculated, isolated molecules, 298.15 K, from a machine-learned potential, ±0.03 eV)

reaction	type	ΔH (eV)	ΔG (eV)	log10 K
O=CN1CCOC(C2CC2)C1 + [H][H] → CC(C)C1CN(C=O)CCO1	opening of the three-membered ring with hydrogen	-1.622	-1.273	21.5
O=CN1CCOC(C2CC2)C1 + OO → O=C(O)N1CCOC(C2CC2)C1 + O	oxidation of the C(=O)-H group with hydrogen peroxide	-3.564	-3.507	59.3
O=CN1CCOC(Cc2ccccc2)C1 + ClCl → O=CN1CCOC(Cc2ccc(Cl)cc2)C1 + Cl	chlorination of the aromatic ring	-1.264	-1.232	20.8
O=CN1CCOC(Cc2ccccc2)C1 + O[N+](=O)[O-] → O=CN1CCOC(Cc2ccccc2[N+](=O)[O-])C1 + O	nitration of the aromatic ring with nitric acid	-1.187	-1.102	18.6
O=CN1CCOC(Cl)C1 + ClCl → O=CN1CCOC(Cl)C1Cl + Cl	chlorination of a saturated carbon	-1.110	-1.097	18.5
O=CN1CCOC(Cl)C1 + OO → O=C(O)N1CCOC(Cl)C1 + O	oxidation of the C(=O)-H group with hydrogen peroxide	-3.557	-3.496	59.1